**Isomers, computed (gas phase, 298.15 K)**

**C8H12O2 (±0.8 kJ/mol)**

isomer: enthalpy above the lowest of these (kJ/mol)
CC(=O)C/C(O)=C\C1CC1: 8.2
CC(=O)C/C(O)=C/C1CC1: 0.0

**C10H13NO4 (±1 kJ/mol)**

OC[C@H]1CC[C@]2(O)c3ncoc3O[C@@H]2C1: 3.8
OC[C@H]1CC[C@]2(O)c3ncoc3O[C@H]2C1: 11.6
OC[C@H]1CC[C@@]2(O)c3ncoc3O[C@H]2C1: 0.0
OC[C@H]1CC[C@@]2(O)c3ncoc3O[C@@H]2C1: 28.8

**C10H19N4OPS3 (±1.2 kJ/mol)**

CO[C@H]1CCS[C@H](Cn2nnnc2SCP(C)C)S1: 0.0
CO[C@H]1CCS[C@@H](Cn2nnnc2SCP(C)C)S1: 18.0

**C6H11NO2 (±1.7 kJ/mol)**

CCCNC(=O)CC=O: 0.0
C=CCCNC(=O)CO: 50.2